Computed isomers (gas phase, 298.15 K)

**C10H9F3N2O4 (±0.8 kcal/mol)**

isomer	enthalpy above the lowest of these (kcal/mol)
NCc1c(C(F)(F)F)ccc(C[N+](=O)[O-])c1C(=O)O	32.7
CCOCOC(=O)c1[nH]cc(OC(F)(F)F)c1C#N	0.0

**C15H13ClOS (±0.3 kcal/mol)**

isomer	enthalpy above the lowest of these (kcal/mol)
C=CO[C@@H](/C=C\c1cccs1)c1ccc(Cl)cc1	1.6
C=CO[C@@H](/C=C/c1cccs1)c1ccc(Cl)cc1	0.0

**C5H11BO6 (±0.2 kcal/mol)**

isomer	enthalpy above the lowest of these (kcal/mol)
O=C(O)C[C@@H](O)[C@H](O)CB(O)O	0.0
O=C(O)C[C@@H](O)[C@@H](O)CB(O)O	3.6

**C16H18F2N4O (±0.3 kcal/mol)**

isomer	enthalpy above the lowest of these (kcal/mol)
C[C@@H]1CCC[C@@H]2C[C@H](C(F)F)[C@@]21NC(=O)C#Cc1ncncn1	0.0
C[C@@H]1CCC[C@@H]2C[C@H](C(F)F)[C@]21NC(=O)C#Cc1ncncn1	6.6
C[C@@H]1CCC[C@H]2C[C@@H](C(F)F)[C@@]21NC(=O)C#Cc1ncncn1	6.7
C[C@@H]1CCC[C@@H]2C[C@@H](C(F)F)[C@]21NC(=O)C#Cc1ncncn1	4.7

**C10H15NO4S (±0.3 kcal/mol)**

isomer	enthalpy above the lowest of these (kcal/mol)
O=C[C@@H]1CO[C@@H]2OCO[C@H]3SCNC[C@@]23C1	2.1
O=C[C@@H]1CO[C@@H]2OCO[C@@H]3SCNC[C@@]23C1	0.1
O=C[C@@H]1CO[C@@H]2OCO[C@@H]3SCNC[C@]23C1	0.0
O=C[C@@H]1CO[C@@H]2OCO[C@H]3SCNC[C@]23C1	16.7

**C11H12ClFO2 (±0.7 kcal/mol)**

isomer	enthalpy above the lowest of these (kcal/mol)
O=C(Cc1ccc(Cl)cc1)C[C@@H](O)CF	12.7
CC(=O)O[C@@H](Cl)CCc1ccc(F)cc1	0.0
COC(=O)CC[C@@H](Cl)c1ccc(F)cc1	3.0

**C8H13NO3 (±0.2 kcal/mol)**

isomer	enthalpy above the lowest of these (kcal/mol)
NC(=O)[C@@H]1CCC(=O)[C@@H](CO)C1	2.7
NC(=O)[C@@H]1CCC(=O)[C@H](CO)C1	0.0

**C13H12FN3O3 (±0.9 kcal/mol)**

isomer	enthalpy above the lowest of these (kcal/mol)
C=C(F)c1nc(C[C@@H](O)NC(=O)c2ccccc2)no1	0.0
COc1ccc(NC(=O)c2ccnnc2OC)cc1F	11.9